# Conformers of O=C(O)c1ccc2cccnc2c1 (computed, isolated molecules, atoms numbered as in the SMILES, hydrogens last, from a machine-learned potential, ±0.1 kcal/mol)

conformer	shape	relative energy (kcal/mol)
1	O1-C2-O3-H14 0°; O1-C2-C4-C5 -1°	0.00
2	O1-C2-O3-H14 -174°; O1-C2-C4-C5 18°	5.45
3	O1-C2-O3-H14 172°; O1-C2-C4-C5 156°	6.89